Enthalpies of isomers of C12H15NO3 (calculated, gas phase, 298.15 K, ±0.011 eV)

isomer	ΔH relative to the lowest isomer listed (eV)
O=[N+]([O-])[C@@H]1CC[C@H](Oc2ccccc2)CC1	0.000
O=[N+]([O-])[C@@H]1CC[C@@H](Oc2ccccc2)CC1	0.011